Reaction energies, computed (gas phase, 298.15 K, ±3 kJ/mol)

reaction: ΔH (kJ/mol)
CCCOc1cccc(C(=O)O)c1 + chlorine, ClCl = CC(Cl)COc1cccc(C(=O)O)c1 + hydrogen chloride, Cl: -126.3
CCCOc1cccc(C(=O)O)c1 + chlorine, ClCl = CCCOc1cc(C(=O)O)ccc1Cl + hydrogen chloride, Cl: -116.9
CCCOc1cccc(C(=O)O)c1 + nitric acid, O[N+](=O)[O-] = CCCOc1ccc([N+](=O)[O-])c(C(=O)O)c1 + water, O: -97.8
CCCOc1cccc(C(=O)O)c1 + chlorine, ClCl = O=C(O)c1cccc(OCCCCl)c1 + hydrogen chloride, Cl: -120.7
CCCOc1cccc(C(=O)O)c1 + methanol, CO = CCCOc1cccc(C(=O)OC)c1 + water, O: -20.4
CCCOc1cccc(C(=O)O)c1 + methane, C = propane, CCC + COc1cccc(C(=O)O)c1: 24.9
CCCOc1cccc(C(=O)O)c1 = CCCOc1ccccc1 + carbon dioxide, O=C=O: -14.4
CCCOc1cccc(C(=O)O)c1 + methane, C = ethane, CC + CCOc1cccc(C(=O)O)c1: 11.0